Conformers (calculated, gas phase, atoms numbered as in the SMILES, hydrogens last, ±0.4 kJ/mol)

C=C[C@H](C[C@@H](C=C)C(C)C)C(C)C:

conformer	shape	relative energy (kJ/mol)
1	C1-C2-C3-C4 -119°; C2-C3-C4-C5 62°; C3-C4-C5-C6 62°; C4-C5-C6-C7 -119°; C4-C5-C8-C9 -178°	0.00
2	C1-C2-C3-C4 -122°; C2-C3-C4-C5 68°; C3-C4-C5-C6 68°; C4-C5-C6-C7 -122°; C4-C5-C8-C9 -64°	1.00
3	C1-C2-C3-C4 14°; C2-C3-C4-C5 71°; C3-C4-C5-C6 69°; C4-C5-C6-C7 -122°; C4-C5-C8-C9 170°	3.42
4	C1-C2-C3-C4 -133°; C2-C3-C4-C5 70°; C3-C4-C5-C6 -74°; C4-C5-C6-C7 -104°; C4-C5-C8-C9 51°	7.05
5	C1-C2-C3-C4 34°; C2-C3-C4-C5 58°; C3-C4-C5-C6 54°; C4-C5-C6-C7 -117°; C4-C5-C8-C9 55°	7.59

C=C[C@@H](C[C@@H](C=C)C(C)C)C(C)C:

conformer	shape	relative energy (kJ/mol)
1	C1-C2-C3-C4 122°; C2-C3-C4-C5 -69°; C3-C4-C5-C6 137°; C4-C5-C6-C7 -114°; C4-C5-C8-C9 178°	0.00
2	C1-C2-C3-C4 126°; C2-C3-C4-C5 -96°; C3-C4-C5-C6 52°; C4-C5-C6-C7 -119°; C4-C5-C8-C9 176°	1.91
3	C1-C2-C3-C4 122°; C2-C3-C4-C5 -68°; C3-C4-C5-C6 135°; C4-C5-C6-C7 -113°; C4-C5-C8-C9 178°	2.16
4	C1-C2-C3-C4 -85°; C2-C3-C4-C5 -52°; C3-C4-C5-C6 179°; C4-C5-C6-C7 -117°; C4-C5-C8-C9 -59°	3.50
5	C1-C2-C3-C4 129°; C2-C3-C4-C5 -63°; C3-C4-C5-C6 169°; C4-C5-C6-C7 -114°; C4-C5-C8-C9 88°	5.92

C=C[C@H](C[C@@H](C=C)C(C)C)OC(C)=O:

conformer	shape	relative energy (kJ/mol)
1	C1-C2-C3-C4 -126°; C2-C3-C4-C5 -177°; C3-C4-C5-C6 -177°; C4-C5-C6-C7 -118°; C4-C5-C8-C9 176°	0.00
2	C1-C2-C3-C4 -127°; C2-C3-C4-C5 162°; C3-C4-C5-C6 53°; C4-C5-C6-C7 -116°; C4-C5-C8-C9 53°	2.88
3	C1-C2-C3-C4 -6°; C2-C3-C4-C5 -176°; C3-C4-C5-C6 -178°; C4-C5-C6-C7 -117°; C4-C5-C8-C9 -59°	3.41
4	C1-C2-C3-C4 6°; C2-C3-C4-C5 74°; C3-C4-C5-C6 54°; C4-C5-C6-C7 -120°; C4-C5-C8-C9 55°	4.81
5	C1-C2-C3-C4 -123°; C2-C3-C4-C5 170°; C3-C4-C5-C6 -57°; C4-C5-C6-C7 -104°; C4-C5-C8-C9 50°	5.40

C=C[C@@H](C[C@@H](C=C)C(C)C)OC(C)=O:

conformer	shape	relative energy (kJ/mol)
1	C1-C2-C3-C4 -119°; C2-C3-C4-C5 70°; C3-C4-C5-C6 90°; C4-C5-C6-C7 -130°; C4-C5-C8-C9 -56°	0.00
2	C1-C2-C3-C4 127°; C2-C3-C4-C5 -174°; C3-C4-C5-C6 -77°; C4-C5-C6-C7 -107°; C4-C5-C8-C9 53°	0.63
3	C1-C2-C3-C4 3°; C2-C3-C4-C5 -176°; C3-C4-C5-C6 69°; C4-C5-C6-C7 17°; C4-C5-C8-C9 -62°	1.69
4	C1-C2-C3-C4 124°; C2-C3-C4-C5 -76°; C3-C4-C5-C6 76°; C4-C5-C6-C7 -134°; C4-C5-C8-C9 169°	3.98
5	C1-C2-C3-C4 1°; C2-C3-C4-C5 -160°; C3-C4-C5-C6 177°; C4-C5-C6-C7 -118°; C4-C5-C8-C9 -62°	4.43